# Effects of one substituent, calculated (isolated molecules, 298.15 K, from a machine-learned potential, ±0.5 kcal/mol)

## Bond dissociation enthalpy

| substituent | molecule | product | bond dissociation enthalpy (kcal/mol) |
| --- | --- | --- | --- |
| acetamido | CC(=O)Nc1cc(Cc2ccccc2)no1 | CC(=O)Nc1[c]c(Cc2ccccc2)no1 + [H] | 122.8 |
| trifluoromethyl | FC(F)(F)c1cc(Cc2ccccc2)no1 | FC(F)(F)c1[c]c(Cc2ccccc2)no1 + [H] | 122.6 |
| carbamoyl | NC(=O)c1cc(Cc2ccccc2)no1 | NC(=O)c1[c]c(Cc2ccccc2)no1 + [H] | 122.7 |
| vinyl | C=Cc1cc(Cc2ccccc2)no1 | C=Cc1[c]c(Cc2ccccc2)no1 + [H] | 121.3 |
| tert-butyl | CC(C)(C)c1cc(Cc2ccccc2)no1 | CC(C)(C)c1[c]c(Cc2ccccc2)no1 + [H] | 121.0 |

## Deprotonation enthalpy

| substituent | molecule | product | deprotonation enthalpy (kcal/mol) |
| --- | --- | --- | --- |
| dihydroxyboryl | OCC(F)CB(O)O | [O-]CC(F)CB(O)O | 367.3 |
| trifluoromethyl | OCC(F)CC(F)(F)F | [O-]CC(F)CC(F)(F)F | 363.1 |
| tert-butyl | CC(C)(C)CC(F)CO | CC(C)(C)CC(F)C[O-] | 369.2 |
| methoxy | COCC(F)CO | COCC(F)C[O-] | 368.2 |
| H | CC(F)CO | CC(F)C[O-] | 371.4 |